**Enthalpies of isomers of C9H9F3N4O5 (calculated, isolated molecules, 298.15 K, machine-learned potential, ±1.3 kJ/mol)**

isomer	ΔH relative to the lowest isomer listed (kJ/mol)
C=CNC(=O)[C@H](C)O/C(=N\O)c1nnc(OC(F)(F)F)o1	0.0
C=CNC(=O)[C@H](C)O/C(=N/O)c1nnc(OC(F)(F)F)o1	15.3